Reaction thermochemistry (computed, gas phase, 298.15 K, from a machine-learned potential, ±2 kJ/mol):

reaction	type	reaction enthalpy (kJ/mol)	Gibbs energy of reaction (kJ/mol)
CC(C)CC#CCCl + ClCl -> CC(CCl)CC#CCCl + Cl	chlorination of a saturated carbon	-123	-119
CP(C)C1CCN1 + ClCl -> CP(CCl)C1CCN1 + Cl	chlorination of a saturated carbon	-112	-111
O=C(O)C(Br)CO + Cl -> O=C(O)C(Cl)CO + Br	exchange of bromine for chlorine	11	11